## Computed bond lengths and angles (isolated molecules, atoms numbered as in the SMILES, hydrogens last)

### CC(=O)C(=O)[C@H]1CO1

{"bond": "C1-C2", "length_angstrom": 1.496}
{"bond": "C2=O3", "length_angstrom": 1.210}
{"bond": "C2-C4", "length_angstrom": 1.533}
{"bond": "C4=O5", "length_angstrom": 1.210}
{"bond": "C4-C6", "length_angstrom": 1.489}
{"bond": "C6-C7", "length_angstrom": 1.469}
{"bond": "C7-O8", "length_angstrom": 1.423}
{"bond": "O8-C6", "length_angstrom": 1.432}

{"angle": "C1-C2-O3", "value_degrees": 124.8}
{"angle": "C1-C2-C4", "value_degrees": 115.9}
{"angle": "O3-C2-C4", "value_degrees": 119.2}
{"angle": "C2-C4-O5", "value_degrees": 119.2}
{"angle": "C2-C4-C6", "value_degrees": 118.6}
{"angle": "O5-C4-C6", "value_degrees": 122.2}
{"angle": "C4-C6-C7", "value_degrees": 121.7}
{"angle": "C4-C6-O8", "value_degrees": 114.1}
{"angle": "C7-C6-O8", "value_degrees": 58.8}
{"angle": "C6-C7-O8", "value_degrees": 59.3}
{"angle": "C7-O8-C6", "value_degrees": 62.0}

### CC(=O)C(=O)C=O

{"bond": "C1-C2", "length_angstrom": 1.494}
{"bond": "C2=O3", "length_angstrom": 1.208}
{"bond": "C2-C4", "length_angstrom": 1.529}
{"bond": "C4=O5", "length_angstrom": 1.208}
{"bond": "C4-C6", "length_angstrom": 1.523}
{"bond": "C6=O7", "length_angstrom": 1.203}

{"angle": "C1-C2-O3", "value_degrees": 125.6}
{"angle": "C1-C2-C4", "value_degrees": 117.3}
{"angle": "O3-C2-C4", "value_degrees": 116.9}
{"angle": "C2-C4-O5", "value_degrees": 122.1}
{"angle": "C2-C4-C6", "value_degrees": 118.1}
{"angle": "O5-C4-C6", "value_degrees": 119.8}
{"angle": "C4-C6-O7", "value_degrees": 121.3}